Computed conformers of COC(=O)NC[C@]1(CCO)[C@H](/C(F)=C/c2ccns2)CCN1C=O (gas phase, atoms numbered as in the SMILES, hydrogens last, from a machine-learned potential, ±0.1 kcal/mol):

{"conformer": "1", "shape": "C1-O2-C3-O4 2°; O2-C3-N5-C6 -179°; C3-N5-C6-C7 91°; N5-C6-C7-C8 171°; C6-C7-C8-C9 156°", "energy_above_the_lowest_kcal_per_mol": 0.00}
{"conformer": "2", "shape": "C1-O2-C3-O4 0°; O2-C3-N5-C6 -172°; C3-N5-C6-C7 -106°; N5-C6-C7-C8 66°; C6-C7-C8-C9 62°; hydrogen bond O10-H···O24 1.99 Å", "energy_above_the_lowest_kcal_per_mol": 0.78}
{"conformer": "3", "shape": "C1-O2-C3-O4 0°; O2-C3-N5-C6 -174°; C3-N5-C6-C7 -98°; N5-C6-C7-C8 62°; C6-C7-C8-C9 68°; hydrogen bond O10-H···O4 2.14 Å", "energy_above_the_lowest_kcal_per_mol": 2.01}
{"conformer": "4", "shape": "C1-O2-C3-O4 1°; O2-C3-N5-C6 -178°; C3-N5-C6-C7 113°; N5-C6-C7-C8 -34°; C6-C7-C8-C9 -65°; hydrogen bond N5-H···O24 1.97 Å", "energy_above_the_lowest_kcal_per_mol": 2.68}
{"conformer": "5", "shape": "C1-O2-C3-O4 1°; O2-C3-N5-C6 -9°; C3-N5-C6-C7 140°; N5-C6-C7-C8 61°; C6-C7-C8-C9 51°; hydrogen bond O10-H···O24 1.85 Å", "energy_above_the_lowest_kcal_per_mol": 2.84}